## Vibrations (calculated, gas phase, harmonic)

### N#CC[C@H]1CC[C@H](Br)C1=O, C7H8BrNO

Frequencies (harmonic, cm-1): 48, 64, 106, 138, 162, 250, 293, 351, 367, 436, 547, 591, 605, 671, 738, 788, 832, 880, 915, 944, 980, 1022, 1072, 1101, 1143, 1187, 1195, 1219, 1231, 1284, 1303, 1314, 1347, 1354, 1377, 1474, 1488, 1503, 1805, 2296, 3050, 3069, 3074, 3083, 3122, 3123, 3134, 3166
Zero-point energy: 366 kJ/mol
Entropy at 298.15 K (vibrations below 60 cm^-1 counted as 60): 417.7 J/(mol K)
Rotational constants (GHz): 2.184, 0.545, 0.510

### N#CC[C@H]1CC[C@@H](C(=O)O)C1=O, C8H9NO3

Frequencies (harmonic, cm-1): 23, 42, 68, 118, 141, 170, 228, 262, 330, 362, 381, 435, 535, 569, 588, 616, 644, 685, 773, 824, 861, 872, 913, 944, 964, 988, 1031, 1082, 1130, 1155, 1156, 1187, 1200, 1244, 1264, 1294, 1298, 1328, 1347, 1357, 1382, 1417, 1481, 1500, 1509, 1788, 1817, 2298, 3032, 3063, 3066, 3069, 3119, 3120, 3130, 3132, 3759
Zero-point energy: 431 kJ/mol
Entropy at 298.15 K (vibrations below 60 cm^-1 counted as 60): 442.7 J/(mol K)
Rotational constants (GHz): 1.839, 0.566, 0.541

### N#CC[C@H]1CC[C@H]([C@@H]2CO2)C1=O, C9H11NO2

Frequencies (harmonic, cm-1): 31, 60, 85, 103, 165, 179, 237, 260, 342, 362, 364, 439, 535, 545, 583, 628, 715, 755, 798, 856, 882, 896, 933, 941, 970, 985, 1009, 1041, 1091, 1106, 1143, 1167, 1170, 1176, 1193, 1198, 1248, 1282, 1289, 1303, 1321, 1335, 1353, 1372, 1390, 1438, 1471, 1502, 1514, 1536, 1804, 2298, 3029, 3030, 3049, 3058, 3071, 3114, 3116, 3120, 3123, 3154, 3211
Zero-point energy: 493 kJ/mol
Entropy at 298.15 K (vibrations below 60 cm^-1 counted as 60): 439.5 J/(mol K)
Rotational constants (GHz): 2.120, 0.564, 0.524

### N#CC[C@H]1CC[C@@H]([C@@H]2CO2)C1=O, C9H11NO2

Frequencies (harmonic, cm-1): 41, 72, 95, 125, 164, 171, 236, 277, 341, 377, 397, 429, 470, 552, 591, 645, 686, 774, 830, 861, 871, 910, 926, 940, 968, 977, 1038, 1050, 1100, 1102, 1137, 1158, 1168, 1176, 1193, 1196, 1243, 1272, 1280, 1299, 1323, 1340, 1351, 1357, 1381, 1425, 1483, 1499, 1510, 1530, 1797, 2298, 3029, 3052, 3065, 3066, 3088, 3109, 3118, 3124, 3128, 3130, 3227
Zero-point energy: 494 kJ/mol
Entropy at 298.15 K (vibrations below 60 cm^-1 counted as 60): 435.2 J/(mol K)
Rotational constants (GHz): 1.640, 0.641, 0.607

### N#CC[C@H]1CC[C@H](C=O)C1=O, C8H9NO2

Frequencies (harmonic, cm-1): 32, 62, 91, 110, 180, 197, 244, 287, 346, 363, 437, 526, 540, 618, 648, 725, 748, 836, 882, 906, 913, 960, 978, 999, 1045, 1092, 1143, 1161, 1180, 1192, 1247, 1256, 1296, 1309, 1334, 1353, 1358, 1386, 1412, 1471, 1504, 1515, 1771, 1803, 2298, 2977, 3028, 3029, 3051, 3070, 3072, 3118, 3121, 3134
Zero-point energy: 415 kJ/mol
Entropy at 298.15 K (vibrations below 60 cm^-1 counted as 60): 425.6 J/(mol K)
Rotational constants (GHz): 2.277, 0.704, 0.635

### N#CC[C@H]1CC[C@@H](C=O)C1=O, C8H9NO2

Frequencies (harmonic, cm-1): 37, 65, 101, 114, 154, 213, 251, 296, 352, 370, 427, 514, 582, 597, 628, 724, 795, 820, 866, 904, 938, 962, 982, 1011, 1050, 1095, 1134, 1146, 1172, 1197, 1231, 1270, 1288, 1307, 1334, 1348, 1353, 1388, 1409, 1477, 1490, 1510, 1768, 1800, 2299, 2972, 3019, 3048, 3064, 3066, 3076, 3117, 3128, 3137
Zero-point energy: 415 kJ/mol
Entropy at 298.15 K (vibrations below 60 cm^-1 counted as 60): 424.9 J/(mol K)
Rotational constants (GHz): 2.094, 0.680, 0.601